**Tautomeric equilibria, computed (isolated molecules, 298.15 K, machine-learned potential, ±1.5 kJ/mol)**

tautomer A: tautomer B | ΔH (A to B) (kJ/mol) | ΔG (A to B) (kJ/mol)
C=CCC(=O)CSC: C=CC=C(O)CSC | 14.7 | 17.5
CC=CC(=O)CSC: C=CC=C(O)CSC | 32.6 | 35.7
CC=CC(O)=CSC: C=CC=C(O)CSC | 11.9 | 13.4
C=CCC(O)=CSC: C=CC=C(O)CSC | -11.2 | -9.2
OC=C1CCC(O)C1: O=CC1CCC(O)C1 | -33.3 | -29.9
COC(O)=CN=C(O)NCO: COC(=O)CNC(=O)NCO | -162.8 | -162.4
COC(O)=CNC(O)=NCO: COC(=O)CNC(=O)NCO | -157.7 | -161.5
COC(=O)CNC(O)=NCO: COC(=O)CNC(=O)NCO | -69.0 | -70.9
COC(=O)CN=C(O)NCO: COC(=O)CNC(=O)NCO | -61.9 | -65.7
CC=C1C=CC(C(C)(C)C)=N1: C=Cc1ccc(C(C)(C)C)[nH]1 | -25.7 | -25.5
COP(OC)OCC(=N)O: COP(OC)OCC(N)=O | -52.8 | -53.5
COP(OC)OC=C(N)O: COP(OC)OCC(N)=O | -94.9 | -94.6
CC(O)=CC(Cl)CO: CC(=O)CC(Cl)CO | -42.2 | -41.7
C=C(O)CC(Cl)CO: CC(=O)CC(Cl)CO | -45.5 | -48.2
CC(O)=C(O)C(F)F: CC(=O)C(O)C(F)F | -39.0 | -38.2
CC(O)C(O)=C(F)F: CC(=O)C(O)C(F)F | -94.8 | -94.6
C=C(O)C(O)C(F)F: CC(=O)C(O)C(F)F | -59.3 | -59.6
CC(O)C(=O)C(F)F: CC(=O)C(O)C(F)F | -30.6 | -29.6